# Calculated enthalpies of homolysis (gas phase, 298.15 K, some bonds left out, ±2 kJ/mol)

## C=CCNC(=O)C(CC)CN

{"bond": "C-C", "radicals_formed": "C=CCNC(=O)[CH]CC + [CH2]N", "enthalpy_of_homolysis_kj_per_mol": 325.9}
{"bond": "C-H", "radicals_formed": "C=C[CH]NC(=O)C(CC)CN + [H] (hydrogen atom)", "enthalpy_of_homolysis_kj_per_mol": 330.7}
{"bond": "C-N", "radicals_formed": "[CH2]C=C (allyl radical) + CCC(CN)C([NH])=O", "enthalpy_of_homolysis_kj_per_mol": 340.5}
{"bond": "C-C", "radicals_formed": "C=CCNC(=O)[CH]CN + [CH2]C (ethyl radical)", "enthalpy_of_homolysis_kj_per_mol": 351.8}
{"bond": "C-N", "radicals_formed": "[CH2]C(CC)C(=O)NCC=C + [NH2] (amino radical)", "enthalpy_of_homolysis_kj_per_mol": 364.9}
{"bond": "C-C", "radicals_formed": "C=CCN[C]=O + CC[CH]CN", "enthalpy_of_homolysis_kj_per_mol": 370.5}
{"bond": "C-C", "radicals_formed": "[CH2]C(CN)C(=O)NCC=C + [CH3] (methyl radical)", "enthalpy_of_homolysis_kj_per_mol": 376.1}
{"bond": "C-H", "radicals_formed": "C=CCNC(=O)[C](CC)CN + [H] (hydrogen atom)", "enthalpy_of_homolysis_kj_per_mol": 385.7}
{"bond": "C-H", "radicals_formed": "C=CCNC(=O)C([CH]N)CC + [H] (hydrogen atom)", "enthalpy_of_homolysis_kj_per_mol": 385.9}
{"bond": "C-C", "radicals_formed": "[CH]=C (vinyl radical) + [CH2]NC(=O)C(CC)CN", "enthalpy_of_homolysis_kj_per_mol": 387.3}
{"bond": "C-N", "radicals_formed": "C=CC[NH] + CCC([C]=O)CN", "enthalpy_of_homolysis_kj_per_mol": 411.0}
{"bond": "C-H", "radicals_formed": "C=CCNC(=O)C([CH]C)CN + [H] (hydrogen atom)", "enthalpy_of_homolysis_kj_per_mol": 413.1}
{"bond": "N-H", "radicals_formed": "C=CCNC(=O)C(CC)C[NH] + [H] (hydrogen atom)", "enthalpy_of_homolysis_kj_per_mol": 416.3}
{"bond": "C-H", "radicals_formed": "[CH2]CC(CN)C(=O)NCC=C + [H] (hydrogen atom)", "enthalpy_of_homolysis_kj_per_mol": 425.4}
{"bond": "N-H", "radicals_formed": "C=CC[N]C(=O)C(CC)CN + [H] (hydrogen atom)", "enthalpy_of_homolysis_kj_per_mol": 451.3}
{"bond": "C-H", "radicals_formed": "C=[C]CNC(=O)C(CC)CN + [H] (hydrogen atom)", "enthalpy_of_homolysis_kj_per_mol": 456.1}
{"bond": "C-H", "radicals_formed": "[CH]=CCNC(=O)C(CC)CN + [H] (hydrogen atom)", "enthalpy_of_homolysis_kj_per_mol": 466.6}

## C=CCNC(=O)C(CC)CS

{"bond": "C-S", "radicals_formed": "[CH2]C(CC)C(=O)NCC=C + [SH] (sulfanyl radical)", "enthalpy_of_homolysis_kj_per_mol": 313.5}
{"bond": "C-C", "radicals_formed": "C=CCNC(=O)[CH]CC + [CH2]S", "enthalpy_of_homolysis_kj_per_mol": 324.7}
{"bond": "C-H", "radicals_formed": "C=C[CH]NC(=O)C(CC)CS + [H] (hydrogen atom)", "enthalpy_of_homolysis_kj_per_mol": 334.6}
{"bond": "C-C", "radicals_formed": "C=CCNC(=O)[CH]CS + [CH2]C (ethyl radical)", "enthalpy_of_homolysis_kj_per_mol": 339.7}
{"bond": "C-N", "radicals_formed": "[CH2]C=C (allyl radical) + CCC(CS)C([NH])=O", "enthalpy_of_homolysis_kj_per_mol": 342.0}
{"bond": "C-C", "radicals_formed": "C=CCN[C]=O + CC[CH]CS", "enthalpy_of_homolysis_kj_per_mol": 357.3}
{"bond": "S-H", "radicals_formed": "C=CCNC(=O)C(CC)C[S] + [H] (hydrogen atom)", "enthalpy_of_homolysis_kj_per_mol": 361.7}
{"bond": "C-C", "radicals_formed": "[CH2]C(CS)C(=O)NCC=C + [CH3] (methyl radical)", "enthalpy_of_homolysis_kj_per_mol": 379.0}
{"bond": "C-H", "radicals_formed": "C=CCNC(=O)[C](CC)CS + [H] (hydrogen atom)", "enthalpy_of_homolysis_kj_per_mol": 385.2}
{"bond": "C-C", "radicals_formed": "[CH]=C (vinyl radical) + [CH2]NC(=O)C(CC)CS", "enthalpy_of_homolysis_kj_per_mol": 385.5}
{"bond": "C-H", "radicals_formed": "C=CCNC(=O)C([CH]S)CC + [H] (hydrogen atom)", "enthalpy_of_homolysis_kj_per_mol": 393.1}
{"bond": "C-N", "radicals_formed": "C=CC[NH] + CCC([C]=O)CS", "enthalpy_of_homolysis_kj_per_mol": 408.2}
{"bond": "C-H", "radicals_formed": "C=CCNC(=O)C([CH]C)CS + [H] (hydrogen atom)", "enthalpy_of_homolysis_kj_per_mol": 416.2}
{"bond": "C-H", "radicals_formed": "[CH2]CC(CS)C(=O)NCC=C + [H] (hydrogen atom)", "enthalpy_of_homolysis_kj_per_mol": 424.9}
{"bond": "N-H", "radicals_formed": "C=CC[N]C(=O)C(CC)CS + [H] (hydrogen atom)", "enthalpy_of_homolysis_kj_per_mol": 452.2}
{"bond": "C-H", "radicals_formed": "C=[C]CNC(=O)C(CC)CS + [H] (hydrogen atom)", "enthalpy_of_homolysis_kj_per_mol": 455.0}
{"bond": "C-H", "radicals_formed": "[CH]=CCNC(=O)C(CC)CS + [H] (hydrogen atom)", "enthalpy_of_homolysis_kj_per_mol": 464.6}

## C=CCNC(=O)C(CO)C[N+](=O)[O-]

{"bond": "C-H", "radicals_formed": "C=C[CH]NC(=O)C(CO)C[N+](=O)[O-] + [H] (hydrogen atom)", "enthalpy_of_homolysis_kj_per_mol": 335.4}
{"bond": "C-N", "radicals_formed": "[CH2]C=C (allyl radical) + [NH]C(=O)C(CO)C[N+](=O)[O-]", "enthalpy_of_homolysis_kj_per_mol": 356.8}
{"bond": "C-C", "radicals_formed": "C=CCNC(=O)[CH]C[N+](=O)[O-] + [CH2]O", "enthalpy_of_homolysis_kj_per_mol": 360.2}
{"bond": "C-C", "radicals_formed": "C=CCNC(=O)[CH]CO + [CH2][N+](=O)[O-]", "enthalpy_of_homolysis_kj_per_mol": 365.1}
{"bond": "C-C", "radicals_formed": "C=CCN[C]=O + O=[N+]([O-])C[CH]CO", "enthalpy_of_homolysis_kj_per_mol": 376.6}
{"bond": "C-C", "radicals_formed": "[CH]=C (vinyl radical) + [CH2]NC(=O)C(CO)C[N+](=O)[O-]", "enthalpy_of_homolysis_kj_per_mol": 394.6}
{"bond": "C-H", "radicals_formed": "C=CCNC(=O)C([CH]O)C[N+](=O)[O-] + [H] (hydrogen atom)", "enthalpy_of_homolysis_kj_per_mol": 396.2}
{"bond": "C-H", "radicals_formed": "C=CCNC(=O)C([CH][N+](=O)[O-])CO + [H] (hydrogen atom)", "enthalpy_of_homolysis_kj_per_mol": 398.4}
{"bond": "C-H", "radicals_formed": "C=CCNC(=O)[C](CO)C[N+](=O)[O-] + [H] (hydrogen atom)", "enthalpy_of_homolysis_kj_per_mol": 405.1}
{"bond": "C-O", "radicals_formed": "[CH2]C(C[N+](=O)[O-])C(=O)NCC=C + [OH] (hydroxyl radical)", "enthalpy_of_homolysis_kj_per_mol": 408.9}
{"bond": "C-N", "radicals_formed": "C=CC[NH] + O=[C]C(CO)C[N+](=O)[O-]", "enthalpy_of_homolysis_kj_per_mol": 428.2}
{"bond": "O-H", "radicals_formed": "C=CCNC(=O)C(C[O])C[N+](=O)[O-] + [H] (hydrogen atom)", "enthalpy_of_homolysis_kj_per_mol": 452.5}
{"bond": "C-H", "radicals_formed": "C=[C]CNC(=O)C(CO)C[N+](=O)[O-] + [H] (hydrogen atom)", "enthalpy_of_homolysis_kj_per_mol": 456.1}
{"bond": "N-H", "radicals_formed": "C=CC[N]C(=O)C(CO)C[N+](=O)[O-] + [H] (hydrogen atom)", "enthalpy_of_homolysis_kj_per_mol": 463.2}
{"bond": "C-H", "radicals_formed": "[CH]=CCNC(=O)C(CO)C[N+](=O)[O-] + [H] (hydrogen atom)", "enthalpy_of_homolysis_kj_per_mol": 466.9}

## CC(=O)C(C)C(=O)NCC(=O)O

{"bond": "C-C", "radicals_formed": "C[C]=O (acetyl radical) + C[CH]C(=O)NCC(=O)O", "enthalpy_of_homolysis_kj_per_mol": 319.1}
{"bond": "C-C", "radicals_formed": "C[CH]C(C)=O + O=[C]NCC(=O)O", "enthalpy_of_homolysis_kj_per_mol": 330.8}
{"bond": "C-C", "radicals_formed": "CC(=O)[CH]C(=O)NCC(=O)O + [CH3] (methyl radical)", "enthalpy_of_homolysis_kj_per_mol": 336.1}
{"bond": "C-H", "radicals_formed": "CC(=O)C(C)C(=O)N[CH]C(=O)O + [H] (hydrogen atom)", "enthalpy_of_homolysis_kj_per_mol": 353.6}
{"bond": "C-C", "radicals_formed": "[CH2]NC(=O)C(C)C(C)=O + O=[C]O", "enthalpy_of_homolysis_kj_per_mol": 356.7}
{"bond": "C-C", "radicals_formed": "[CH3] (methyl radical) + CC([C]=O)C(=O)NCC(=O)O", "enthalpy_of_homolysis_kj_per_mol": 359.0}
{"bond": "C-H", "radicals_formed": "C[C](C(C)=O)C(=O)NCC(=O)O + [H] (hydrogen atom)", "enthalpy_of_homolysis_kj_per_mol": 363.0}
{"bond": "C-N", "radicals_formed": "CC(=O)C(C)C([NH])=O + [CH2]C(=O)O", "enthalpy_of_homolysis_kj_per_mol": 391.0}
{"bond": "C-H", "radicals_formed": "[CH2]C(=O)C(C)C(=O)NCC(=O)O + [H] (hydrogen atom)", "enthalpy_of_homolysis_kj_per_mol": 402.3}
{"bond": "C-N", "radicals_formed": "CC(=O)C(C)[C]=O + [NH]CC(=O)O", "enthalpy_of_homolysis_kj_per_mol": 409.9}
{"bond": "C-H", "radicals_formed": "[CH2]C(C(C)=O)C(=O)NCC(=O)O + [H] (hydrogen atom)", "enthalpy_of_homolysis_kj_per_mol": 424.6}
{"bond": "C-O", "radicals_formed": "CC(=O)C(C)C(=O)NC[C]=O + [OH] (hydroxyl radical)", "enthalpy_of_homolysis_kj_per_mol": 458.7}
{"bond": "N-H", "radicals_formed": "CC(=O)C(C)C(=O)[N]CC(=O)O + [H] (hydrogen atom)", "enthalpy_of_homolysis_kj_per_mol": 461.9}
{"bond": "O-H", "radicals_formed": "CC(=O)C(C)C(=O)NCC([O])=O + [H] (hydrogen atom)", "enthalpy_of_homolysis_kj_per_mol": 462.1}